Bond strengths of CC(CCC(N)=O)[N+](=O)[O-] (calculated, gas phase, 298.15 K, ±0.02 eV)

bond: radicals formed; bond dissociation enthalpy (eV)
C-C: [CH3] + NC(=O)CC[CH][N+](=O)[O-]; 3.832
C-C: C[CH][N+](=O)[O-] + [CH2]CC(N)=O; 3.849
C-C: [CH2]C(C)[N+](=O)[O-] + [CH2]C(N)=O; 3.888
C-C: [CH2]CC(C)[N+](=O)[O-] + N[C]=O; 3.870
C-N: CC(CC[C]=O)[N+](=O)[O-] + [NH2]; 4.354
C-H: [CH2]C(CCC(N)=O)[N+](=O)[O-] + [H]; 4.468
C-H: C[C](CCC(N)=O)[N+](=O)[O-] + [H]; 4.052
C-H: CC([CH]CC(N)=O)[N+](=O)[O-] + [H]; 4.342
C-H: CC(C[CH]C(N)=O)[N+](=O)[O-] + [H]; 4.142
N-H: CC(CCC([NH])=O)[N+](=O)[O-] + [H]; 4.893
C-N: C[CH]CCC(N)=O + O=[N+][O-]; 2.813